Isomers of C6H7F3O2 (computed, isolated molecules, 298.15 K, machine-learned potential, ±0.9 kJ/mol):

isomer,ΔH relative to the lowest isomer listed (kJ/mol)
O=C(/C=C\C(F)(F)F)CCO,22.4
O=C(/C=C/C(F)(F)F)CCO,0.0